Heats of reaction (computed, isolated molecules, 298.15 K, ±0.03 eV):

| reaction | type | heat of reaction (eV) | ΔG (eV) | log10 K |
| --- | --- | --- | --- | --- |
| C=C(C)Cc1cccc(Cl)c1 + chlorine, ClCl ⇌ C=C(C)Cc1cccc(Cl)c1Cl + hydrogen chloride, Cl | chlorination of the aromatic ring | -1.182 | -1.147 | 19.4 |
| C=C(C)Cc1cccc(Cl)c1 + hydrogen chloride, Cl ⇌ CC(CCl)Cc1cccc(Cl)c1 | addition of hydrogen chloride to the C=C bond | -0.602 | -0.109 | 1.8 |
| C=C(C)Cc1cccc(Cl)c1 + chlorine, ClCl ⇌ C=C(C)C(Cl)c1cccc(Cl)c1 + hydrogen chloride, Cl | chlorination of a saturated carbon | -1.221 | -1.186 | 20.0 |
| C=C(C)Cc1cccc(Cl)c1 + hydrogen chloride, Cl ⇌ CC(C)(Cl)Cc1cccc(Cl)c1 | addition of hydrogen chloride to the C=C bond | -0.749 | -0.247 | 4.2 |
| CC(O)C(O)C1CC1 ⇌ CC(O)C=C1CC1 + water, O | loss of water | 0.981 | 0.457 | -7.7 |
| CC(O)C(O)C1CC1 + methane, C ⇌ ethane, CC + OCC(O)C1CC1 | exchange of groups with methane | 0.298 | 0.246 | -4.2 |
| CC(O)C(O)C1CC1 ⇌ CC(=O)C(O)C1CC1 + hydrogen, [H][H] | loss of hydrogen from the alcohol | 0.627 | 0.238 | -4.0 |
| CC(O)C(O)C1CC1 + chlorine, ClCl ⇌ CC(O)C(O)(Cl)C1CC1 + hydrogen chloride, Cl | chlorination of a saturated carbon | -1.580 | -1.520 | 25.7 |
| CC(C)(C)CNC(=O)OCS + water, O ⇌ CC(C)(C)CN + O=C(O)OCS | hydrolysis of the C(=O)-N bond | 0.461 | 0.400 | -6.8 |
| CC(C)(C)CNC(=O)OCS + water, O ⇌ CC(C)(C)CNC(=O)O + OCS | hydrolysis of the C(=O)-O bond | 0.136 | 0.049 | -0.8 |
| CC(C)(C)CNC(=O)OCS + chlorine, ClCl ⇌ CC(C)(CCl)CNC(=O)OCS + hydrogen chloride, Cl | chlorination of a saturated carbon | -1.184 | -1.146 | 19.4 |
| CC(C)(C)CNC(=O)OCS + methane, C ⇌ ethane, CC + CC(C)CNC(=O)OCS | exchange of groups with methane | 0.232 | 0.177 | -3.0 |
| O=C(CCF)OC(=O)CCc1ccccc1 + water, O ⇌ O=C(O)CCF + O=C(O)CCc1ccccc1 | hydrolysis of the C(=O)-O bond | -0.437 | -0.533 | 9.0 |
| O=C(CCF)OC(=O)CCc1ccccc1 + nitric acid, O[N+](=O)[O-] ⇌ O=C(CCF)OC(=O)CCc1cccc([N+](=O)[O-])c1 + water, O | nitration of the aromatic ring with nitric acid | -1.342 | -1.246 | 21.1 |
| O=C(CCF)OC(=O)CCc1ccccc1 + chlorine, ClCl ⇌ O=C(CCc1ccccc1)OC(=O)C(Cl)CF + hydrogen chloride, Cl | chlorination of a saturated carbon | -1.078 | -1.023 | 17.3 |
| O=C(CCF)OC(=O)CCc1ccccc1 + chlorine, ClCl ⇌ O=C(CCc1ccccc1)OC(=O)CC(F)Cl + hydrogen chloride, Cl | chlorination of a saturated carbon | -1.363 | -1.297 | 21.9 |
| Clc1cc(Cc2ccccc2)no1 + nitric acid, O[N+](=O)[O-] ⇌ O=[N+]([O-])c1c(Cc2ccccc2)noc1Cl + water, O | nitration of the aromatic ring with nitric acid | -0.984 | -0.898 | 15.2 |
| Clc1cc(Cc2ccccc2)no1 + chlorine, ClCl ⇌ Clc1cc(C(Cl)c2ccccc2)no1 + hydrogen chloride, Cl | chlorination of a saturated carbon | -1.134 | -1.104 | 18.7 |
| Clc1cc(Cc2ccccc2)no1 + chlorine, ClCl ⇌ Clc1cc(Cc2ccccc2Cl)no1 + hydrogen chloride, Cl | chlorination of the aromatic ring | -1.290 | -1.251 | 21.1 |
| Oc1ncc(Cl)cn1 + chlorine, ClCl ⇌ Oc1ncc(Cl)c(Cl)n1 + hydrogen chloride, Cl | chlorination of the aromatic ring | -1.254 | -1.229 | 20.8 |
| Oc1ncc(Cl)cn1 + nitric acid, O[N+](=O)[O-] ⇌ O=[N+]([O-])c1nc(O)ncc1Cl + water, O | nitration of the aromatic ring with nitric acid | -0.933 | -0.888 | 15.0 |
| FCC#CCC(F)F + chlorine, ClCl ⇌ FCC#CCC(F)(F)Cl + hydrogen chloride, Cl | chlorination of a saturated carbon | -1.250 | -1.208 | 20.4 |
| FCC#CCC(F)F + methane, C ⇌ CCC#CCF + FCF | exchange of groups with methane | 0.324 | 0.250 | -4.2 |
| FCC#CCC(F)F + chlorine, ClCl ⇌ FC(Cl)C#CCC(F)F + hydrogen chloride, Cl | chlorination of a saturated carbon | -1.185 | -1.148 | 19.4 |
| FCC#CCC(F)F + hydrogen, [H][H] ⇌ FCC=CCC(F)F | hydrogenation of the C#C bond to C=C | -1.857 | -1.449 | 24.5 |
| NC(=O)c1cccc(NCBr)c1 + water, O ⇌ ammonia, N + O=C(O)c1cccc(NCBr)c1 | hydrolysis of the C(=O)-N bond | 0.014 | 0.019 | -0.3 |
| NC(=O)c1cccc(NCBr)c1 + nitric acid, O[N+](=O)[O-] ⇌ NC(=O)c1ccc([N+](=O)[O-])c(NCBr)c1 + water, O | nitration of the aromatic ring with nitric acid | -1.300 | -1.223 | 20.7 |
| NC(=O)c1cccc(NCBr)c1 + chlorine, ClCl ⇌ NC(=O)c1cccc(NC(Cl)Br)c1 + hydrogen chloride, Cl | chlorination of a saturated carbon | -1.028 | -1.002 | 16.9 |
| NC(=O)c1cccc(NCBr)c1 + chlorine, ClCl ⇌ NC(=O)c1ccc(Cl)c(NCBr)c1 + hydrogen chloride, Cl | chlorination of the aromatic ring | -1.302 | -1.273 | 21.5 |